Bond lengths and angles of N#C[C@H]1COC[C@@H]1C(F)(F)[N+](=O)[O-] (computed, isolated molecules, atoms numbered as in the SMILES, hydrogens last)

bond	length (Å)
N1#C2	1.156
C2-C3	1.459
C3-C4	1.554
C4-O5	1.413
O5-C6	1.413
C6-C7	1.531
C7-C8	1.513
C8-F9	1.328
C8-F10	1.333
C8-N11	1.537
N11=O12	1.211
N11-O13	1.218
C7-C3	1.549
C3-H14	1.087
C4-H15	1.085
C4-H16	1.093
C6-H17	1.086
C6-H18	1.094
C7-H19	1.089

angle	value (degrees)
N1-C2-C3	178.2
C2-C3-C4	112.0
C2-C3-C7	111.5
C4-C3-C7	103.2
C3-C4-O5	105.4
C4-O5-C6	105.8
O5-C6-C7	103.9
C6-C7-C8	112.0
C6-C7-C3	102.6
C8-C7-C3	112.7
C7-C8-F9	110.7
C7-C8-F10	111.9
C7-C8-N11	112.2
F9-C8-F10	108.7